Molecules relaxed and distorted, computed positions (Å). Atoms in the order of the SMILES, hydrogens last

## N#CC[C@H](C[C@@H]1CO1)C(=O)O

Relaxed:
atom x y z
N1 -1.823 -1.977 2.292
C2 -1.009 -1.891 1.475
C3 0.042 -1.736 0.471
C4 0.790 -0.415 0.677
C5 -0.115 0.819 0.542
C6 -0.656 1.005 -0.846
C7 -2.014 1.494 -1.072
O8 -1.702 0.109 -1.240
C9 1.950 -0.345 -0.286
O10 2.206 -1.155 -1.137
O11 2.691 0.764 -0.087
H12 0.731 -2.574 0.548
H13 -0.411 -1.768 -0.518
H14 1.219 -0.400 1.681
H15 0.450 1.705 0.826
H16 -0.949 0.713 1.238
H17 0.077 1.178 -1.630
H18 -2.638 1.716 -0.216
H19 -2.247 2.022 -1.987
H20 3.409 0.732 -0.731

0.294 eV higher:
atom x y z
N1 -1.823 -1.977 2.292
C2 -1.009 -1.891 1.475
C3 0.042 -1.736 0.471
C4 0.790 -0.415 0.677
C5 -0.172 0.729 0.514
C6 -0.656 1.005 -0.846
C7 -2.014 1.494 -1.072
O8 -1.702 0.109 -1.240
C9 1.950 -0.345 -0.286
O10 2.206 -1.155 -1.137
O11 2.691 0.764 -0.087
H12 0.731 -2.574 0.548
H13 -0.411 -1.768 -0.518
H14 1.219 -0.400 1.681
H15 0.450 1.705 0.826
H16 -0.949 0.713 1.238
H17 0.077 1.178 -1.630
H18 -2.638 1.716 -0.216
H19 -2.247 2.022 -1.987
H20 3.409 0.732 -0.731

## [SiH3]C[C@H](Cl)C1CCC1

1.976 eV higher:
atom x y z
Si1 -1.469 2.329 1.930
C2 -0.665 1.495 0.459
C3 0.160 0.080 0.712
Cl4 1.298 0.600 1.860
C5 0.763 -0.306 -0.524
C6 -0.187 -0.893 -1.496
C7 0.950 -2.000 -1.721
C8 1.473 -1.734 -0.274
H9 -2.172 1.244 2.814
H10 -0.743 3.153 2.876
H11 -2.652 3.217 1.453
H12 -1.491 1.411 -0.314
H13 -0.083 2.193 0.037
H14 -0.558 -0.527 1.142
H15 1.446 0.445 -0.915
H16 -0.392 -0.291 -2.396
H17 -1.170 -1.360 -1.207
H18 1.573 -1.799 -2.537
H19 0.579 -3.020 -2.019
H20 2.517 -1.721 -0.211
H21 1.005 -2.270 0.440

Relaxed:
atom x y z
Si1 -1.593 2.271 1.927
C2 -0.714 1.511 0.449
C3 0.058 0.236 0.744
Cl4 1.287 0.547 2.032
C5 0.755 -0.331 -0.464
C6 -0.142 -0.913 -1.583
C7 0.912 -2.025 -1.776
C8 1.442 -1.707 -0.360
H9 -2.224 1.197 2.722
H10 -0.676 3.041 2.783
H11 -2.649 3.179 1.432
H12 -1.467 1.274 -0.309
H13 -0.040 2.248 0.005
H14 -0.602 -0.518 1.174
H15 1.443 0.414 -0.870
H16 -0.382 -0.275 -2.431
H17 -1.066 -1.316 -1.165
H18 1.637 -1.751 -2.541
H19 0.555 -3.033 -1.970
H20 2.516 -1.726 -0.193
H21 0.953 -2.323 0.395

## FC(F)(F)O[C@H]1C[C@@H]1[C@@H]1CO1

Relaxed:
atom x y z
F1 1.611 -3.288 1.704
C2 0.752 -2.517 1.063
F3 -0.480 -2.983 1.285
F4 0.978 -2.643 -0.250
O5 0.912 -1.260 1.501
C6 0.023 -0.318 0.929
C7 0.493 1.091 0.955
C8 0.416 0.344 -0.353
C9 -0.652 0.664 -1.338
C10 -1.007 2.042 -1.669
O11 -1.830 1.261 -0.793
H12 -1.020 -0.525 1.115
H13 -0.254 1.843 1.156
H14 1.478 1.263 1.360
H15 1.357 0.020 -0.773
H16 -0.854 -0.106 -2.075
H17 -1.453 2.267 -2.629
H18 -0.470 2.847 -1.184

0.397 eV higher:
atom x y z
F1 1.608 -3.315 1.667
C2 0.743 -2.528 1.057
F3 -0.479 -2.971 1.329
F4 0.983 -2.620 -0.243
O5 0.912 -1.268 1.480
C6 -0.002 -0.261 0.942
C7 0.481 1.085 0.916
C8 0.426 0.333 -0.351
C9 -0.658 0.661 -1.317
C10 -1.020 2.041 -1.643
O11 -1.804 1.276 -0.794
H12 -1.024 -0.520 1.118
H13 -0.239 1.818 1.165
H14 1.501 1.223 1.354
H15 1.319 0.009 -0.738
H16 -0.839 -0.091 -2.080
H17 -1.487 2.251 -2.669
H18 -0.475 2.814 -1.165

## O=C[C@H](CCF)c1ccc(C(F)(F)F)cc1

0.401 eV higher:
atom x y z
O1 3.654 0.109 -0.990
C2 2.795 0.769 -0.458
C3 1.819 0.230 0.566
C4 2.158 -1.206 0.957
C5 1.240 -1.742 2.026
F6 1.318 -0.931 3.156
C7 0.417 0.377 0.022
C8 0.092 -0.163 -1.225
C9 -1.196 -0.055 -1.729
C10 -2.173 0.599 -0.985
C11 -3.513 0.569 -1.551
F12 -3.612 0.707 -2.843
F13 -4.306 -0.379 -1.121
F14 -4.213 1.769 -1.066
C15 -1.866 1.139 0.258
C16 -0.573 1.028 0.755
H17 2.658 1.834 -0.716
H18 1.904 0.873 1.446
H19 2.088 -1.853 0.080
H20 3.191 -1.251 1.299
H21 1.527 -2.748 2.325
H22 0.198 -1.744 1.704
H23 0.852 -0.666 -1.808
H24 -1.440 -0.466 -2.698
H25 -2.628 1.648 0.829
H26 -0.332 1.443 1.724

Relaxed:
atom x y z
O1 3.654 0.109 -0.990
C2 2.795 0.769 -0.458
C3 1.819 0.230 0.566
C4 2.158 -1.206 0.957
C5 1.240 -1.742 2.026
F6 1.318 -0.931 3.156
C7 0.417 0.377 0.022
C8 0.092 -0.163 -1.225
C9 -1.196 -0.055 -1.729
C10 -2.173 0.599 -0.985
C11 -3.576 0.679 -1.507
F12 -3.612 0.707 -2.843
F13 -4.306 -0.379 -1.121
F14 -4.213 1.769 -1.066
C15 -1.866 1.139 0.258
C16 -0.573 1.028 0.755
H17 2.658 1.834 -0.716
H18 1.904 0.873 1.446
H19 2.088 -1.853 0.080
H20 3.191 -1.251 1.299
H21 1.527 -2.748 2.325
H22 0.198 -1.744 1.704
H23 0.852 -0.666 -1.808
H24 -1.440 -0.466 -2.698
H25 -2.628 1.648 0.829
H26 -0.332 1.443 1.724

## CO[C@H]1C(=O)N[C@@H]1CN

0.266 eV higher:
atom x y z
C1 -1.887 -1.444 -1.882
O2 -1.123 -1.391 -0.718
C3 -0.394 -0.150 -0.650
C4 -1.251 1.036 -0.204
O5 -2.171 1.672 -0.702
N6 -0.508 1.190 0.914
C7 0.325 -0.024 0.695
C8 1.815 0.251 0.720
N9 2.255 0.739 1.984
H10 -2.629 -0.670 -1.901
H11 -1.271 -1.384 -2.784
H12 -2.413 -2.438 -1.861
H13 0.190 0.012 -1.499
H14 -0.516 1.893 1.648
H15 0.029 -0.780 1.400
H16 2.299 -0.676 0.384
H17 1.963 1.016 -0.046
H18 3.168 1.104 1.957
H19 2.209 0.003 2.677

Relaxed:
atom x y z
C1 -1.896 -1.468 -1.900
O2 -1.122 -1.393 -0.712
C3 -0.430 -0.188 -0.625
C4 -1.254 1.070 -0.236
O5 -2.179 1.677 -0.709
N6 -0.512 1.220 0.899
C7 0.297 0.013 0.719
C8 1.785 0.257 0.686
N9 2.217 0.749 1.992
H10 -2.626 -0.661 -1.943
H11 -1.250 -1.415 -2.781
H12 -2.404 -2.426 -1.882
H13 0.207 -0.021 -1.502
H14 -0.527 1.903 1.638
H15 0.038 -0.776 1.427
H16 2.287 -0.662 0.365
H17 1.996 1.030 -0.054
H18 3.166 1.093 1.950
H19 2.210 -0.001 2.670

## Br/C=C\COc1ccccc1

Relaxed:
atom x y z
Br1 -2.869 2.405 -1.195
C2 -3.068 0.863 -0.126
C3 -2.237 0.534 0.857
C4 -1.039 1.300 1.320
O5 0.046 0.438 1.621
C6 0.717 -0.126 0.571
C7 1.733 -1.014 0.924
C8 2.487 -1.628 -0.061
C9 2.237 -1.367 -1.407
C10 1.224 -0.484 -1.749
C11 0.456 0.143 -0.769
H12 -3.928 0.276 -0.401
H13 -2.451 -0.382 1.396
H14 -0.748 2.064 0.598
H15 -1.264 1.795 2.264
H16 1.915 -1.202 1.972
H17 3.273 -2.314 0.222
H18 2.825 -1.848 -2.176
H19 1.018 -0.273 -2.790
H20 -0.329 0.820 -1.067

3.125 eV higher:
atom x y z
Br1 -2.976 2.442 -1.138
C2 -2.908 1.021 -0.014
C3 -2.270 0.490 0.951
C4 -1.096 1.441 1.351
O5 -0.066 0.382 1.655
C6 0.729 -0.112 0.665
C7 1.710 -0.940 1.012
C8 2.425 -1.620 -0.008
C9 2.231 -1.409 -1.334
C10 1.234 -0.576 -1.749
C11 0.451 0.092 -0.818
H12 -3.970 0.232 -0.351
H13 -2.403 -0.389 1.342
H14 -0.833 1.995 0.415
H15 -1.331 1.944 2.254
H16 1.818 -1.276 2.035
H17 3.240 -2.366 0.187
H18 2.793 -1.824 -2.173
H19 0.955 -0.294 -2.763
H20 -0.241 0.818 -1.100